Geometry, calculated (isolated molecules, Å, at the energy minimum)

22
C8H7ClN2O4
C -1.63 -1.39 1.62
H -1.23 -0.66 2.31
H 0.95 -1.04 1.55
O -1.88 -1.29 -1.94
H -3.53 -2.61 -1.12
C -2.10 -1.49 -0.77
C 1.98 0.58 0.60
H 2.88 0.48 1.19
C 0.77 1.70 -1.18
O -3.10 -2.27 -0.32
C 1.90 1.54 -0.39
C -0.25 -0.12 0.02
H 0.75 2.47 -1.93
O 4.03 2.27 0.10
N -1.38 -0.95 0.28
N 3.05 2.43 -0.61
Cl -0.84 -2.97 2.01
H -2.69 -1.54 1.77
H -1.20 0.97 -1.57
C 0.89 -0.26 0.80
C -0.31 0.86 -0.97
O 2.94 3.28 -1.48

Structure: O=C(O)N(CCl)c1ccc([N+](=O)[O-])cc1

17
C6H6ClNO3
Cl 1.84 0.51 2.43
C 0.40 -0.49 2.03
O -1.74 1.20 2.32
H -0.23 -0.49 2.91
O -1.90 1.41 0.08
C 1.14 0.32 -1.08
H 1.82 1.08 -0.74
N -0.34 0.04 0.93
H 1.79 -0.21 -3.17
H -2.61 2.00 0.36
C 0.11 -0.19 -0.37
C 0.08 -1.21 -2.29
C -1.36 0.92 1.21
H -0.33 -1.92 -2.99
H 0.76 -1.48 1.79
C 1.12 -0.35 -2.34
O -0.55 -1.14 -1.08

Structure: O=C(O)N(CCl)c1ccco1